Conformers (calculated, gas phase, atoms numbered as in the SMILES, hydrogens last, ±0.1 kcal/mol)

O=C(OC1(B(O)O)CCC1)[C@H]1C[C@H]2CCC[C@H]2C1:

| conformer | shape | relative energy (kcal/mol) |
| --- | --- | --- |
| 1 | O1-C2-O3-C4 -7°; C2-O3-C4-B5 73°; O3-C4-B5-O6 125°; C4-B5-O6-H19 177°; C4-B5-O7-H20 -1°; hydrogen bond O7-H···O1 1.83 Å | 0.00 |
| 2 | O1-C2-O3-C4 0°; C2-O3-C4-B5 48°; O3-C4-B5-O6 48°; C4-B5-O6-H19 180°; C4-B5-O7-H20 16° | 2.48 |
| 3 | O1-C2-O3-C4 -4°; C2-O3-C4-B5 59°; O3-C4-B5-O6 -145°; C4-B5-O6-H19 14°; C4-B5-O7-H20 -5° | 4.17 |
| 4 | O1-C2-O3-C4 -1°; C2-O3-C4-B5 45°; O3-C4-B5-O6 -143°; C4-B5-O6-H19 -176°; C4-B5-O7-H20 -179° | 4.21 |
| 5 | O1-C2-O3-C4 3°; C2-O3-C4-B5 -41°; O3-C4-B5-O6 140°; C4-B5-O6-H19 175°; C4-B5-O7-H20 179° | 4.61 |

O=C(O[C@@]1(Br)CCCOC1)c1cncc2ccc3nc[nH]c3c12:

| conformer | shape | relative energy (kcal/mol) |
| --- | --- | --- |
| 1 | O1-C2-O3-C4 5°; C2-O3-C4-Br5 -68°; O1-C2-C11-C12 -158°; O3 on C4 axial; Br5 on C4 equatorial; hydrogen bond N21-H···O1 1.85 Å | 0.00 |
| 2 | O1-C2-O3-C4 2°; C2-O3-C4-Br5 -67°; O1-C2-C11-C12 -158°; O3 on C4 equatorial; Br5 on C4 axial; hydrogen bond N21-H···O1 1.85 Å | 1.23 |
| 3 | O1-C2-O3-C4 4°; C2-O3-C4-Br5 64°; O1-C2-C11-C12 160°; O3 on C4 equatorial; Br5 on C4 axial; hydrogen bond N21-H···O1 1.85 Å | 1.30 |
| 4 | O1-C2-O3-C4 -4°; C2-O3-C4-Br5 -65°; O1-C2-C11-C12 170°; O3 on C4 equatorial; Br5 on C4 axial; hydrogen bond N21-H···O1 1.82 Å | 1.39 |
| 5 | O1-C2-O3-C4 9°; C2-O3-C4-Br5 64°; O1-C2-C11-C12 -162°; O3 on C4 equatorial; Br5 on C4 axial; hydrogen bond N21-H···O1 1.83 Å | 1.41 |